# Tautomeric equilibria, computed (isolated molecules, 298.15 K, machine-learned potential, ±0.03 eV)

tautomer A: tautomer B, ΔH (A to B) (eV), ΔG (A to B) (eV)
CCN(C(O)=COC(F)(F)F)C1CC(F)N1P(C)C: CCN(C(=O)COC(F)(F)F)C1CC(F)N1P(C)C, -1.048, -1.036
CCN(C)c1cc(S(N)(=O)=O)nc(C(F)(F)CC(CCO)N=O)n1: CCN(C)c1cc(S(N)(=O)=O)nc(C(F)(F)CC(CCO)=NO)n1, -1.160, -1.055
CCN(CC(CCN=O)C(C)(C)C)c1ccccc1: CCN(CC(CC=NO)C(C)(C)C)c1ccccc1, -0.723, -0.727
C=C(O)OCN(CC)CNc1nc[nH]n1: CCN(CNc1ncn[nH]1)COC(C)=O, -1.261, -1.271
CCN(CNc1nc[nH]n1)COC(C)=O: CCN(CNc1ncn[nH]1)COC(C)=O, -0.052, -0.078
C=C(O)OCN(CC)CNc1ncn[nH]1: CCN(CNc1ncn[nH]1)COC(C)=O, -1.297, -1.360
C=C(O)OCN(CC)CN=c1[nH]cn[nH]1: CCN(CNc1ncn[nH]1)COC(C)=O, -1.749, -1.758